## Conformers (computed, gas phase, atoms numbered as in the SMILES, hydrogens last, ±0.1 kcal/mol)

### CC(=O)Nc1cnccc1C(C)(C)C

conformer: shape, relative energy (kcal/mol)
1: C1-C2-N4-C5 -174°; C2-N4-C5-C6 -48°; C9-C10-C11-C12 4°, 0.00
2: C1-C2-N4-C5 176°; C2-N4-C5-C6 48°; C9-C10-C11-C12 -122°, 0.00
3: C1-C2-N4-C5 177°; C2-N4-C5-C6 41°; C9-C10-C11-C12 -123°, 0.08
4: C1-C2-N4-C5 -179°; C2-N4-C5-C6 0°; C9-C10-C11-C12 -118°, 0.34
5: C1-C2-N4-C5 -170°; C2-N4-C5-C6 103°; C9-C10-C11-C12 45°, 1.20

### CC(=O)Nc1cnccc1C(N)=O

1: C1-C2-N4-C5 -177°; C2-N4-C5-C6 -13°; C9-C10-C11-N12 22°; C10-C11-N12-H21 17°; hydrogen bond N4-H···O13 1.84 Å, 0.00
2: C1-C2-N4-C5 -173°; C2-N4-C5-C6 -134°; C9-C10-C11-N12 50°; C10-C11-N12-H21 30°, 4.22
3: C1-C2-N4-C5 1°; C2-N4-C5-C6 41°; C9-C10-C11-N12 -31°; C10-C11-N12-H21 -17°; hydrogen bond N4-H···O13 2.00 Å, 4.90

### CC(=O)Nc1cnccc1CN

1: C1-C2-N4-C5 -175°; C2-N4-C5-C6 19°; C9-C10-C11-N12 125°; C10-C11-N12-H22 -63°; hydrogen bond N4-H···N12 2.04 Å, 0.00
2: C1-C2-N4-C5 1°; C2-N4-C5-C6 45°; C9-C10-C11-N12 121°; C10-C11-N12-H22 175°; hydrogen bond N4-H···N12 2.15 Å, 2.42
3: C1-C2-N4-C5 -170°; C2-N4-C5-C6 120°; C9-C10-C11-N12 -66°; C10-C11-N12-H22 -70°; hydrogen bond N12-H···O3 2.25 Å, 2.98
4: C1-C2-N4-C5 177°; C2-N4-C5-C6 -20°; C9-C10-C11-N12 105°; C10-C11-N12-H22 -63°, 4.87
5: C1-C2-N4-C5 179°; C2-N4-C5-C6 2°; C9-C10-C11-N12 0°; C10-C11-N12-H22 -59°, 4.95

### CC(=O)Nc1cnccc1Cl

1: C1-C2-N4-C5 -178°; C2-N4-C5-C6 -2°, 0.00
2: C1-C2-N4-C5 175°; C2-N4-C5-C6 -114°, 3.67
3: C1-C2-N4-C5 0°; C2-N4-C5-C6 1°, 4.49

### CC(=O)Nc1cnccc1N(C)C

1: C1-C2-N4-C5 -174°; C2-N4-C5-C6 10°; C9-C10-N11-C12 23°, 0.00
2: C1-C2-N4-C5 180°; C2-N4-C5-C6 -14°; C9-C10-N11-C12 -23°, 0.05
3: C1-C2-N4-C5 -6°; C2-N4-C5-C6 52°; C9-C10-N11-C12 -114°, 1.90
4: C1-C2-N4-C5 179°; C2-N4-C5-C6 1°; C9-C10-N11-C12 110°, 7.37

### CC(=O)Oc1ccncc1Br

1: C1-C2-O4-C5 174°; C2-O4-C5-C6 105°, 0.00
2: C1-C2-O4-C5 -4°; C2-O4-C5-C6 100°, 4.28